Computed electron affinities of radicals (isolated molecules, 298.15 K, machine-learned potential, ±1.8 kJ/mol)

radical: anion, electron affinity (kJ/mol)
- C[C](N)C(=O)O: C[C-](N)C(=O)O, 91